## Calculated geometry and vibrations (gas phase, Å, at the energy minimum)

### C#CCC(=O)OC(=O)CS, C6H6O3S

16
C#CCC(=O)OC(=O)CS C6H6O3S
H 1.376 -0.400 -1.639
C -1.304 1.379 0.503
O -0.129 1.352 -0.242
S 3.492 -0.207 -0.470
C -1.600 -1.051 0.024
H -2.915 0.185 1.117
H 1.959 1.253 -1.540
H -1.208 -2.731 -1.444
H 3.063 -1.098 0.430
H -1.390 -0.187 1.923
C -1.385 -1.939 -0.760
C 1.850 0.328 -0.979
C -1.849 0.040 0.961
O 0.991 0.105 1.271
O -1.852 2.418 0.678
C 0.901 0.551 0.165

Vibrational wavenumbers, cm⁻¹: 31, 64, 76, 86, 139, 158, 179, 271, 294, 322, 380, 479, 522, 541, 650, 676, 677, 708, 758, 811, 859, 937, 976, 993, 1018, 1132, 1174, 1209, 1256, 1330, 1340, 1452, 1454, 1825, 1860, 2185, 2714, 3065, 3076, 3132, 3134, 3460
Zero-point energy: 67.8 kcal/mol
Entropy at 298.15 K (vibrations below 60 cm^-1 counted as 60): 442.1 J/(mol K)
Rotational constants (GHz): 1.911, 0.699, 0.581

### C#CCC(=O)OC(=O)Cc1ccc(OC)cc1, C13H12O4

29
C#CCC(=O)OC(=O)Cc1ccc(OC)cc1 C13H12O4
H -0.942 -0.006 2.446
H 4.754 0.157 0.637
H 0.967 -2.072 -0.772
H 5.035 1.899 0.848
O -2.085 -1.805 -1.658
C -0.539 1.643 -1.205
O -3.083 -0.550 -0.065
C 4.321 1.152 0.520
C -2.177 -1.474 -0.510
H 2.957 -0.668 -0.516
H -3.529 1.739 -2.432
C -1.622 1.322 -1.622
C 0.983 -1.314 0.000
C 2.114 -0.512 0.139
C -3.765 0.248 -0.977
C -2.942 0.898 -2.072
C -0.123 -1.151 0.823
H 4.077 1.319 -0.530
C -1.352 -2.007 0.630
O 3.182 1.315 1.343
C 2.136 0.476 1.120
H 1.066 1.420 2.710
H -1.955 -2.017 1.535
H -2.843 0.172 -2.879
H 0.417 1.909 -0.825
O -4.928 0.436 -0.814
C -0.086 -0.155 1.800
C 1.029 0.651 1.953
H -1.070 -3.025 0.372

Vibrational wavenumbers, cm⁻¹: 10, 38, 52, 69, 75, 87, 102, 146, 171, 193, 230, 259, 302, 320, 337, 363, 408, 422, 426, 471, 521, 526, 530, 628, 646, 656, 671, 686, 709, 735, 787, 804, 827, 840, 872, 931, 955, 963, 977, 983, 996, 1032, 1081, 1120, 1136, 1157, 1183, 1198, 1213, 1228, 1251, 1274, 1294, 1329, 1332, 1336, 1355, 1454, 1457, 1480, 1483, 1507, 1518, 1555, 1631, 1663, 1814, 1852, 2188, 3022, 3075, 3082, 3090, 3131, 3144, 3161, 3181, 3182, 3207, 3221, 3452
Zero-point energy: 139.8 kcal/mol
Entropy at 298.15 K (vibrations below 60 cm^-1 counted as 60): 542.6 J/(mol K)
Rotational constants (GHz): 1.001, 0.267, 0.248

### C#CCCC(=O)OC(=O)CC#CC, C10H10O3

23
C#CCCC(=O)OC(=O)CC#CC C10H10O3
H -0.853 1.087 -2.129
C 1.864 -0.759 1.001
C -0.773 0.750 -1.095
H -1.838 0.879 0.766
C 0.500 1.286 -0.516
O 1.577 0.885 -1.260
H -2.069 2.262 -0.273
C 1.007 -1.587 1.178
H -0.683 -0.336 -1.131
O 0.602 1.996 0.443
C -3.213 0.581 -0.789
H 0.220 -3.523 0.904
O 3.785 1.158 -1.283
C 2.873 0.265 0.748
C -4.210 0.071 -1.233
C -0.029 -2.591 1.406
H 2.743 1.097 1.439
C -1.983 1.176 -0.272
H 3.880 -0.127 0.878
H -5.096 -0.369 -1.618
H -0.990 -2.246 1.027
H -0.138 -2.792 2.469
C 2.826 0.836 -0.658

Vibrational wavenumbers, cm⁻¹: 12, 32, 46, 57, 64, 81, 112, 125, 174, 211, 261, 280, 315, 331, 365, 401, 472, 484, 528, 554, 650, 654, 656, 728, 779, 799, 818, 931, 970, 987, 1042, 1057, 1059, 1080, 1137, 1167, 1184, 1200, 1255, 1316, 1317, 1335, 1415, 1422, 1456, 1463, 1486, 1491, 1493, 1819, 1856, 2180, 2325, 3048, 3061, 3069, 3073, 3098, 3118, 3120, 3128, 3129, 3463
Zero-point energy: 109.7 kcal/mol
Entropy at 298.15 K (vibrations below 60 cm^-1 counted as 60): 515.9 J/(mol K)
Rotational constants (GHz): 1.111, 0.491, 0.381

### C#CCCC(=O)OC(=O)CC(=O)O, C8H8O5

21
C#CCCC(=O)OC(=O)CC(=O)O C8H8O5
O 0.501 -0.882 -1.446
C -2.039 4.267 -0.429
H -0.842 1.234 -1.897
O -1.075 -1.067 0.171
C -0.461 -0.387 -0.600
C 1.183 -2.048 -1.182
H -2.692 1.137 -0.175
C -0.643 1.079 -0.836
C 1.707 -1.456 1.243
H 0.313 1.559 -0.625
H -1.528 1.484 1.081
O 1.777 -0.272 1.043
O 1.984 -2.019 2.429
C -1.924 3.088 -0.210
H 0.364 -2.937 0.578
C 1.311 -2.515 0.248
O 1.690 -2.622 -2.095
C -1.756 1.657 0.030
H -2.148 5.306 -0.613
H 2.056 -3.307 0.254
H 2.221 -1.299 3.029

Vibrational wavenumbers, cm⁻¹: 25, 30, 50, 63, 90, 103, 122, 186, 210, 286, 309, 331, 355, 425, 484, 512, 550, 556, 606, 650, 657, 660, 703, 750, 783, 838, 922, 949, 974, 998, 1045, 1082, 1150, 1166, 1186, 1203, 1267, 1312, 1318, 1319, 1417, 1420, 1441, 1462, 1486, 1816, 1824, 1842, 2181, 3062, 3072, 3093, 3100, 3121, 3150, 3464, 3768
Zero-point energy: 95.7 kcal/mol
Entropy at 298.15 K (vibrations below 60 cm^-1 counted as 60): 491.1 J/(mol K)
Rotational constants (GHz): 1.366, 0.430, 0.365

### C#CCCC(=O)OC(=O)CC(C)(C)C, C11H16O3

30
C#CCCC(=O)OC(=O)CC(C)(C)C C11H16O3
C 0.647 -1.620 0.311
H 1.728 -1.575 0.168
H -1.252 0.987 -1.196
C -1.267 -1.138 1.844
C -0.852 1.874 -1.680
H 0.536 -3.028 2.644
H -0.507 2.631 -3.666
H 0.613 -1.664 3.762
C -0.974 1.765 -3.199
H 0.502 0.647 2.930
O 1.376 2.718 -1.919
H 0.642 -1.373 -4.399
C 0.883 -2.001 2.760
H -1.759 -0.520 1.093
C 0.586 2.095 -1.281
C 0.252 -1.107 1.694
H -1.571 -0.772 2.826
O -0.763 1.973 1.113
H 1.876 0.315 1.853
H -1.423 2.725 -1.310
H 1.970 -1.999 2.679
C -0.348 0.542 -3.699
H 0.182 -1.045 -0.490
C 0.177 -0.480 -4.061
C 0.790 0.323 1.931
H -2.029 1.769 -3.471
O 1.043 1.446 -0.136
H 0.331 -2.658 0.200
H -1.630 -2.160 1.733
C 0.239 1.330 0.966

Vibrational wavenumbers, cm⁻¹: 17, 24, 38, 58, 79, 104, 173, 180, 202, 225, 254, 267, 277, 285, 316, 333, 365, 391, 410, 432, 444, 524, 552, 618, 646, 658, 675, 748, 763, 804, 855, 924, 929, 947, 953, 958, 964, 997, 1021, 1055, 1056, 1070, 1115, 1146, 1221, 1238, 1251, 1262, 1279, 1326, 1352, 1365, 1396, 1406, 1411, 1436, 1464, 1479, 1480, 1487, 1488, 1491, 1513, 1514, 1521, 1807, 1848, 2179, 3027, 3030, 3034, 3065, 3066, 3082, 3105, 3107, 3108, 3111, 3112, 3114, 3115, 3126, 3137, 3465
Zero-point energy: 157.1 kcal/mol
Entropy at 298.15 K (vibrations below 60 cm^-1 counted as 60): 528.9 J/(mol K)
Rotational constants (GHz): 1.050, 0.416, 0.360

### C#CCCC(=O)OC(=O)CC(F)(F)F, C8H7F3O3

21
C#CCCC(=O)OC(=O)CC(F)(F)F C8H7F3O3
C 1.102 0.671 -1.302
F 2.978 0.720 -2.744
C -2.214 -1.046 0.637
H -3.086 -0.399 0.666
C -1.447 -1.008 1.964
H 0.054 2.361 2.512
H -0.659 -1.759 1.955
H 0.779 1.106 -0.358
F 2.663 2.387 -1.421
C 2.542 1.056 -1.535
H -2.129 -1.257 2.776
H -2.540 -2.067 0.436
C -0.855 0.307 2.205
O 1.628 -1.629 -1.770
C 0.905 -0.824 -1.282
O -1.658 0.235 -1.328
C -1.363 -0.589 -0.512
O -0.177 -1.275 -0.529
H 0.491 1.103 -2.091
F 3.358 0.507 -0.633
C -0.371 1.401 2.353

Vibrational wavenumbers, cm⁻¹: 23, 24, 46, 67, 93, 105, 123, 167, 189, 241, 320, 336, 346, 358, 411, 515, 536, 538, 566, 601, 620, 653, 668, 675, 733, 843, 854, 881, 911, 944, 988, 1024, 1055, 1090, 1160, 1176, 1206, 1246, 1268, 1300, 1328, 1364, 1378, 1426, 1454, 1475, 1486, 1827, 1867, 2177, 3068, 3074, 3095, 3114, 3146, 3153, 3458
Zero-point energy: 89.8 kcal/mol
Entropy at 298.15 K (vibrations below 60 cm^-1 counted as 60): 500.4 J/(mol K)
Rotational constants (GHz): 1.106, 0.420, 0.367